Enthalpies of isomers, computed (gas phase, 298.15 K)

C5H5ClF2 (±0.18 kcal/mol):

isomer,enthalpy above the lowest of these (kcal/mol)
C=C(/C=C/Cl)C(F)F,0.0
C=C(/C=C\Cl)C(F)F,1.7

C7H10O2S (±0.5 kcal/mol):

isomer,enthalpy above the lowest of these (kcal/mol)
OC[C@@H](O)Cc1cccs1,0.0
CSC[C@@H](O)c1ccco1,10.7
C=C(C)CC(=S)C(=O)OC,16.7
COC(=O)CC(=S)C1CC1,18.6